**Bonds broken and formed, computed (isolated molecules, 298.15 K, bond dissociation enthalpies in kJ/mol, from a machine-learned potential, ±2 kJ/mol)**

Nc1ccc(NC(=O)O)cc1 + CCl → C + Nc1ccc(NC(=O)O)cc1Cl; broken H-C in Nc1ccc(NC(=O)O)cc1 473.6, C-Cl in CCl 349.7; formed H-C in C 438.0, C-Cl in Nc1ccc(NC(=O)O)cc1Cl 410.8; ΔH 823.3 - 848.8 = -25.5 kJ/mol

COOC=CCCl + Br → ClCC=CBr + COO; broken C-O in COOC=CCCl 344.8, Br-H in Br 364.7; formed C-Br in ClCC=CBr 336.4, O-H in COO 357.1; ΔH 709.5 - 693.5 = 16.0 kJ/mol